Computed deprotonation enthalpy by substituent (isolated molecules, 298.15 K, ±0.5 kcal/mol)

substituent	molecule	product	deprotonation enthalpy (kcal/mol)
methylsulfonyl	CS(=O)(=O)CC(=O)NCC(=O)O	CS(=O)(=O)CC(=O)[N-]CC(=O)O	327.5
cyano	N#CCC(=O)NCC(=O)O	N#CCC(=O)[N-]CC(=O)O	329.2
nitrooxy	O=C(O)CNC(=O)CO[N+](=O)[O-]	O=C(O)C[N-]C(=O)CO[N+](=O)[O-]	330.0
cyanomethyl	N#CCCC(=O)NCC(=O)O	N#CCCC(=O)[N-]CC(=O)O	332.3
hydroxy	O=C(O)CNC(=O)CO	O=C(O)C[N-]C(=O)CO	332.6
methoxycarbonyl	COC(=O)CC(=O)NCC(=O)O	COC(=O)CC(=O)[N-]CC(=O)O	335.1
acetoxy	CC(=O)OCC(=O)NCC(=O)O	CC(=O)OCC(=O)[N-]CC(=O)O	335.5
methylthio	CSCC(=O)NCC(=O)O	CSCC(=O)[N-]CC(=O)O	337.3
tert-butyl	CC(C)(C)CC(=O)NCC(=O)O	CC(C)(C)CC(=O)[N-]CC(=O)O	337.4
isopropyl	CC(C)CC(=O)NCC(=O)O	CC(C)CC(=O)[N-]CC(=O)O	338.1
methyl	CCC(=O)NCC(=O)O	CCC(=O)[N-]CC(=O)O	338.8
H	CC(=O)NCC(=O)O	CC(=O)[N-]CC(=O)O	339.1